**Deprotonation enthalpies (computed, gas phase, 298.15 K, from a machine-learned potential, ±2 kJ/mol)**

N#Cc1cc(-c2ccccc2)[nH]n1

ion formed,atom,deprotonation enthalpy (kJ/mol)
N#Cc1cc(-c2ccccc2)[n-]n1,N,1378

N#Cc1cc(C(N)=O)[nH]n1

ion formed,atom,deprotonation enthalpy (kJ/mol)
N#Cc1cc(C(N)=O)[n-]n1,N,1352
N#Cc1cc(C([NH-])=O)[nH]n1,N,1409

N#Cc1cc(C2CC2)[nH]n1

ion formed,atom,deprotonation enthalpy (kJ/mol)
N#Cc1cc(C2CC2)[n-]n1,N,1405

N#Cc1cc(C=O)[nH]n1

ion formed,atom,deprotonation enthalpy (kJ/mol)
N#Cc1cc(C=O)[n-]n1,N,1348